## Interaction energies of N=CCO and formamide (NC=O), O···H (calculated, gas phase, molecules kept rigid in the shapes that they have in contact, zero with the same shapes far apart, from a machine-learned potential, ±0.1 kcal/mol)

distance (Å)  energy (kcal/mol)
1.51          -3.2
1.71          -8.1
1.91          -9.2
2.11          -8.6
2.31          -7.5
2.61          -5.7
2.91          -4.3
3.41          -2.7
3.91          -1.7
4.91          -0.9
5.91          -0.5
7.91          -0.2